Heats of reaction, calculated (gas phase, 298.15 K, machine-learned potential, ±3 kJ/mol)

reaction: heat of reaction (kJ/mol), ΔG (kJ/mol)
CCC(COC)C(=O)NCS + O → CCC(COC)C(=O)O + NCS: 29.1, 19.0
CC(C)(C)CC=Cc1cccc(CO)c1 + C=CC=C → CC(C)(C)CC1CC=CCC1c1cccc(CO)c1: -143.3, -76.2